Calculated conformers of c1nc2c(s1)CCCCCS2 (isolated molecules, atoms numbered as in the SMILES, hydrogens last, machine-learned potential, ±0.4 kJ/mol)

| conformer | shape | ΔE (kJ/mol) |
| --- | --- | --- |
| 1 | differs in other angles | 0.00 |
| 2 | differs in other angles | 5.76 |
| 3 | differs in other angles | 14.83 |
| 4 | differs in other angles | 18.48 |
| 5 | differs in other angles | 23.12 |